Conformers of C[Si](C)(C)CO/C=C/CCO (calculated, isolated molecules, atoms numbered as in the SMILES, hydrogens last, ±0.4 kJ/mol)

conformer: shape | energy above the lowest (kJ/mol)
1: C1-Si2-C5-O6 -180°; Si2-C5-O6-C7 -180°; C5-O6-C7-C8 1°; C7-C8-C9-C10 110°; C8-C9-C10-O11 60° | 0.00
2: C1-Si2-C5-O6 60°; Si2-C5-O6-C7 -180°; C5-O6-C7-C8 1°; C7-C8-C9-C10 115°; C8-C9-C10-O11 174° | 0.58
3: C1-Si2-C5-O6 59°; Si2-C5-O6-C7 -179°; C5-O6-C7-C8 -1°; C7-C8-C9-C10 -123°; C8-C9-C10-O11 -61° | 1.18
4: C1-Si2-C5-O6 -180°; Si2-C5-O6-C7 -178°; C5-O6-C7-C8 -168°; C7-C8-C9-C10 108°; C8-C9-C10-O11 -62° | 1.64
5: C1-Si2-C5-O6 -180°; Si2-C5-O6-C7 179°; C5-O6-C7-C8 2°; C7-C8-C9-C10 122°; C8-C9-C10-O11 -58° | 3.31